**Bond dissociation enthalpies of CP(C)C=CC(=O)OCc1ccc(F)cc1, calculated (gas phase, 298.15 K, ±0.03 eV)**

{"bond": "C-F", "radicals_formed": "CP(C)C=CC(=O)OCc1cc[c]cc1 + fluorine atom, [F]", "bond_dissociation_enthalpy_ev": 5.492}
{"bond": "C-H", "radicals_formed": "CP(C)C=CC(=O)OCc1c[c]c(F)cc1 + hydrogen atom, [H]", "bond_dissociation_enthalpy_ev": 4.996}
{"bond": "C-H", "radicals_formed": "CP(C)C=CC(=O)OCc1[c]cc(F)cc1 + hydrogen atom, [H]", "bond_dissociation_enthalpy_ev": 4.929}
{"bond": "C-H", "radicals_formed": "CP(C)C=[C]C(=O)OCc1ccc(F)cc1 + hydrogen atom, [H]", "bond_dissociation_enthalpy_ev": 4.781}
{"bond": "C-C", "radicals_formed": "[CH]=CP(C)C + O=[C]OCc1ccc(F)cc1", "bond_dissociation_enthalpy_ev": 4.497}
{"bond": "C-H", "radicals_formed": "CP(C)[C]=CC(=O)OCc1ccc(F)cc1 + hydrogen atom, [H]", "bond_dissociation_enthalpy_ev": 4.475}
{"bond": "C-C", "radicals_formed": "[CH2]OC(=O)C=CP(C)C + Fc1cc[c]cc1", "bond_dissociation_enthalpy_ev": 4.400}
{"bond": "C-O", "radicals_formed": "CP(C)C=C[C]=O + [O]Cc1ccc(F)cc1", "bond_dissociation_enthalpy_ev": 4.301}
{"bond": "C-H", "radicals_formed": "[CH2]P(C)C=CC(=O)OCc1ccc(F)cc1 + hydrogen atom, [H]", "bond_dissociation_enthalpy_ev": 4.256}
{"bond": "C-P", "radicals_formed": "C[P]C + [CH]=CC(=O)OCc1ccc(F)cc1", "bond_dissociation_enthalpy_ev": 3.714}
{"bond": "C-H", "radicals_formed": "CP(C)C=CC(=O)O[CH]c1ccc(F)cc1 + hydrogen atom, [H]", "bond_dissociation_enthalpy_ev": 3.700}
{"bond": "C-O", "radicals_formed": "CP(C)C=CC([O])=O + [CH2]c1ccc(F)cc1", "bond_dissociation_enthalpy_ev": 3.294}
{"bond": "C-P", "radicals_formed": "methyl radical, [CH3] + C[P]C=CC(=O)OCc1ccc(F)cc1", "bond_dissociation_enthalpy_ev": 2.987}